# Conformers of CC(C)(C)/C=C\C=C/CO, computed (gas phase, atoms numbered as in the SMILES, hydrogens last, from a machine-learned potential, ±0.4 kJ/mol)

conformer: shape | ΔE (kJ/mol)
1: C1-C2-C5-C6 61°; C5-C6-C7-C8 -180°; C7-C8-C9-O10 -119°; C8-C9-O10-H26 54° | 0.00
2: C1-C2-C5-C6 -3°; C5-C6-C7-C8 179°; C7-C8-C9-O10 121°; C8-C9-O10-H26 -54° | 2.24
3: C1-C2-C5-C6 60°; C5-C6-C7-C8 -176°; C7-C8-C9-O10 -64°; C8-C9-O10-H26 -44° | 4.44
4: C1-C2-C5-C6 61°; C5-C6-C7-C8 -180°; C7-C8-C9-O10 134°; C8-C9-O10-H26 174° | 4.58
5: C1-C2-C5-C6 -62°; C5-C6-C7-C8 -180°; C7-C8-C9-O10 0°; C8-C9-O10-H26 180° | 10.93